Binding of pairs of molecules, calculated (gas phase, best geometry found, against the relaxed molecules far apart, machine-learned potential, ±0.1 kcal/mol)

| pair | binding energy (kcal/mol) |
| --- | --- |
| C=NCCCl with fluorobenzene (Fc1ccccc1) | 3.9 |
| C/C=C/C=C/N with hydrogen sulfide (S) | 4.0 |

23
C=NCCCl and Fc1ccccc1, binding energy 3.9 kcal/mol
C 0.6790 -0.9600 -1.3824
N 0.7471 0.2900 -1.5811
C 2.0684 0.8448 -1.7962
C 2.4791 1.6750 -0.5975
Cl 2.8532 0.6319 0.8057
H 1.5559 -1.6125 -1.4027
H -0.2878 -1.4057 -1.1723
H 2.0188 1.5142 -2.6570
H 2.8253 0.0763 -1.9908
H 1.6744 2.3357 -0.2903
H 3.3795 2.2440 -0.8069
F -0.4995 1.9447 1.0806
C -1.0878 0.7365 1.0811
C -0.5914 -0.2425 1.9210
C -1.2016 -1.4928 1.9097
C -2.2824 -1.7423 1.0700
C -2.7578 -0.7349 0.2353
C -2.1591 0.5200 0.2343
H 0.2586 -0.0250 2.5496
H -0.8283 -2.2719 2.5588
H -2.7522 -2.7151 1.0665
H -3.5953 -0.9242 -0.4208
H -2.4962 1.3139 -0.4144

18
C/C=C/C=C/N and S, binding energy 4.0 kcal/mol
C -2.0156 1.9609 -1.7511
C -1.5792 0.9683 -0.7231
C -0.3334 0.8825 -0.2363
C 0.0932 -0.0791 0.7599
C 1.3567 -0.1525 1.2058
N 1.8464 -1.1312 2.0718
H -2.4013 1.4633 -2.6419
H -2.8161 2.5968 -1.3702
H -1.1873 2.6006 -2.0515
H -2.3298 0.2770 -0.3526
H 0.4219 1.5708 -0.6054
H -0.6473 -0.7769 1.1387
H 2.1098 0.5264 0.8258
H 1.1355 -1.5910 2.6188
H 2.6114 -0.8283 2.6510
S 1.2713 -3.3371 -0.7470
H 1.8125 -2.7385 0.3237
H 0.6512 -2.2119 -1.1165